Calculated geometry and vibrations of NC(=O)CC(=O)NC[SiH3], C4H10N2O2Si (isolated molecules, Å, at the energy minimum)

Frequencies (harmonic, cm-1): 3, 31, 53, 95, 134, 208, 261, 301, 377, 396, 431, 471, 493, 532, 573, 611, 654, 706, 745, 774, 859, 900, 938, 954, 958, 968, 981, 1081, 1137, 1187, 1249, 1262, 1293, 1356, 1381, 1451, 1465, 1564, 1621, 1722, 1769, 2248, 2260, 2274, 3054, 3066, 3120, 3139, 3542, 3652, 3709
Zero-point energy: 91.5 kcal/mol
Entropy at 298.15 K (vibrations below 60 cm^-1 counted as 60): 436.0 J/(mol K)
Rotational constants (GHz): 2.602, 0.614, 0.592

19
NC(=O)CC(=O)NC[SiH3]
H 1.621 3.792 -1.400
H 2.942 1.984 -0.508
C 0.358 2.122 0.400
H 0.564 2.782 1.244
O -1.616 0.233 -0.157
H -0.645 2.348 0.043
O 0.186 -3.566 0.045
H -1.346 -1.688 1.737
H 0.415 -1.664 1.607
C -0.562 -2.609 -0.011
C -0.655 -0.111 0.522
H 1.233 1.516 -2.133
H 1.126 0.378 1.364
H -1.990 -1.558 -1.019
H -1.545 -3.107 -1.705
C -0.510 -1.519 1.057
N -1.517 -2.446 -0.951
Si 1.602 2.374 -0.994
N 0.338 0.740 0.857